## Reaction enthalpies from bond strengths (calculated, isolated molecules, 298.15 K, bond dissociation enthalpies in kcal/mol, ±0.6 kcal/mol)

CN(C)c1ncccc1CO + chloromethane (CCl) -> ethanol (CCO) + CN(C)c1ncccc1Cl; broken C-C in CN(C)c1ncccc1CO 96.2, C-Cl in chloromethane (CCl) 83.6; formed C-C in ethanol (CCO) 87.0, C-Cl in CN(C)c1ncccc1Cl 91.2; ΔH 179.8 - 178.2 = 1.6 kcal/mol

CC(=O)NCC(C)CS + bromine (BrBr) -> SCBr + CC(=O)NCC(C)Br; broken C-C in CC(=O)NCC(C)CS 84.6, Br-Br in bromine (BrBr) 46.0; formed C-Br in SCBr 62.3, C-Br in CC(=O)NCC(C)Br 73.1; ΔH 130.6 - 135.4 = -4.8 kcal/mol

CC(=O)OCC(N)CC(N)=O + hydrogen peroxide (OO) -> NC(=O)CC(N)O + CC(=O)OCO; broken C-C in CC(=O)OCC(N)CC(N)=O 83.2, O-O in hydrogen peroxide (OO) 50.1; formed C-O in NC(=O)CC(N)O 95.5, C-O in CC(=O)OCO 100.7; ΔH 133.3 - 196.2 = -62.9 kcal/mol